Bond lengths and angles of COc1ccc(CC(=N)O)cc1 (calculated, gas phase, atoms numbered as in the SMILES, hydrogens last)

bond	length (Å)
C1-O2	1.414
O2-C3	1.358
C3:C4	1.397
C4:C5	1.383
C5:C6	1.398
C6-C7	1.500
C7-C8	1.508
C8=N9	1.265
C8-O10	1.352
C6:C11	1.388
C11:C12	1.395
C12:C3	1.391
C1-H13	1.091
C1-H14	1.085
C1-H15	1.091
C4-H16	1.080
C5-H17	1.082
C7-H18	1.091
C7-H19	1.091
N9-H20	1.015
O10-H21	0.965
C11-H22	1.083
C12-H23	1.079

angle	value (degrees)
C1-O2-C3	116.9
O2-C3-C4	115.8
O2-C3-C12	124.5
C4-C3-C12	119.7
C3-C4-C5	120.0
C4-C5-C6	121.2
C5-C6-C7	120.8
C5-C6-C11	118.1
C7-C6-C11	121.1
C6-C7-C8	113.6
C7-C8-N9	129.4
C7-C8-O10	110.7
N9-C8-O10	119.9
C6-C11-C12	121.6